**Vibrations of CC(=O)[C@H]1N[C@H](C(C)(C)C)C[C@H](C)S1, C11H21NOS (computed, gas phase, harmonic)**

Frequencies (harmonic, cm-1): 39, 48, 60, 98, 142, 151, 167, 208, 226, 233, 246, 260, 270, 288, 302, 324, 345, 369, 390, 397, 430, 463, 477, 506, 534, 551, 665, 667, 727, 762, 809, 861, 914, 935, 941, 952, 954, 961, 982, 1006, 1025, 1039, 1042, 1067, 1105, 1121, 1152, 1171, 1202, 1223, 1233, 1244, 1262, 1285, 1305, 1319, 1327, 1369, 1378, 1395, 1399, 1402, 1405, 1413, 1431, 1465, 1471, 1480, 1486, 1493, 1495, 1499, 1504, 1505, 1512, 1525, 1538, 1762, 2963, 3018, 3019, 3025, 3029, 3033, 3035, 3040, 3052, 3091, 3100, 3101, 3103, 3107, 3114, 3117, 3120, 3124, 3126, 3160, 3529
Zero-point energy: 194.0 kcal/mol
Entropy at 298.15 K (vibrations below 60 cm^-1 counted as 60): 526.4 J/(mol K)
Rotational constants (GHz): 0.819, 0.486, 0.367